Reaction enthalpies from bond strengths, computed (gas phase, 298.15 K, bond dissociation enthalpies in kcal/mol, ±0.6 kcal/mol)

CCNC(=O)c1cccc(C2CC2)c1 + hydrogen chloride (Cl) → Clc1cccc(C2CC2)c1 + CCNC=O; broken C-C in CCNC(=O)c1cccc(C2CC2)c1 101.2, Cl-H in hydrogen chloride (Cl) 103.0; formed C-Cl in Clc1cccc(C2CC2)c1 97.0, C-H in CCNC=O 94.1; ΔH 204.2 - 191.1 = 13.1 kcal/mol